Bonds broken and formed (computed, gas phase, 298.15 K, bond dissociation enthalpies in kJ/mol, ±2 kJ/mol)

NCn1ncc(O)n1 + CCl → C + NCn1nc(O)c(Cl)n1; broken H-C in NCn1ncc(O)n1 505, C-Cl in CCl 350; formed H-C in C 438, C-Cl in NCn1nc(O)c(Cl)n1 422; ΔH 855 - 860 = -5 kJ/mol